Computed reaction thermochemistry (gas phase, 298.15 K, ±0.6 kcal/mol)

| reaction | reaction enthalpy (kcal/mol) | Gibbs energy of reaction (kcal/mol) | log10 K |
| --- | --- | --- | --- |
| ClC1NC2CCCC12 + O (water) → OC1NC2CCCC12 + Cl (hydrogen chloride) | 1.5 | 2.4 | -1.7 |
| ClC1NCCCS1 + ClCl (chlorine) → ClC1CCNC(Cl)S1 + Cl (hydrogen chloride) | -26.9 | -26.2 | 19.2 |
| ClCOC1CCCC1 + ClCl (chlorine) → ClC(Cl)OC1CCCC1 + Cl (hydrogen chloride) | -28.5 | -27.7 | 20.3 |